Conformers of C=C[C@@H](OC/C=C/c1ccc(F)cc1)OC(C)=O, calculated (isolated molecules, atoms numbered as in the SMILES, hydrogens last, ±0.4 kJ/mol):

conformer: shape | energy above the lowest (kJ/mol)
1: C1-C2-C3-O4 11°; C2-C3-O4-C5 -161°; C3-O4-C5-C6 -76°; O4-C5-C6-C7 123°; C6-C7-C8-C9 -22° | 0.0
2: C1-C2-C3-O4 10°; C2-C3-O4-C5 -166°; C3-O4-C5-C6 -85°; O4-C5-C6-C7 130°; C6-C7-C8-C9 -17° | 0.0
3: C1-C2-C3-O4 8°; C2-C3-O4-C5 -163°; C3-O4-C5-C6 -96°; O4-C5-C6-C7 -7°; C6-C7-C8-C9 168° | 2.4
4: C1-C2-C3-O4 -127°; C2-C3-O4-C5 -161°; C3-O4-C5-C6 74°; O4-C5-C6-C7 -115°; C6-C7-C8-C9 -165° | 2.9
5: C1-C2-C3-O4 126°; C2-C3-O4-C5 -170°; C3-O4-C5-C6 172°; O4-C5-C6-C7 -1°; C6-C7-C8-C9 -167° | 6.9